# Tautomeric equilibria, computed (gas phase, 298.15 K, machine-learned potential, ±0.5 kcal/mol)

tautomer A,tautomer B,ΔH (A to B) (kcal/mol),ΔG (A to B) (kcal/mol),B at equilibrium (%)
N=C(O)c1ncc(C(=O)O)cn1,NC(=O)c1ncc(C(=O)O)cn1,-10.9,-11.6,>99